Reaction enthalpies from bond strengths (computed, isolated molecules, 298.15 K, bond dissociation enthalpies in kcal/mol, from a machine-learned potential, ±0.5 kcal/mol):

NC(=O)c1cscc1F + methane, C → methylamine, CN + O=Cc1cscc1F; broken N-C in NC(=O)c1cscc1F 101.2, C-H in methane, C 104.7; formed N-C in methylamine, CN 84.2, C-H in O=Cc1cscc1F 91.2; ΔH 205.9 - 175.4 = 30.5 kcal/mol